Conformers, calculated (isolated molecules, atoms numbered as in the SMILES, hydrogens last, ±0.4 kJ/mol):

**CS(=O)(=O)[C@H]1C=C1Br**

{"conformer": "1", "shape": "C1-S2-C5-C6 -135°", "relative_energy_kj_per_mol": 0.0}
{"conformer": "2", "shape": "C1-S2-C5-C6 82°", "relative_energy_kj_per_mol": 3.9}

**CS(=O)(=O)[C@H]1C=C1C1CC1**

{"conformer": "1", "shape": "C1-S2-C5-C6 84°; C6-C7-C8-C9 -149°", "relative_energy_kj_per_mol": 0.0}
{"conformer": "2", "shape": "C1-S2-C5-C6 -157°; C6-C7-C8-C9 -160°", "relative_energy_kj_per_mol": 6.6}
{"conformer": "3", "shape": "C1-S2-C5-C6 -139°; C6-C7-C8-C9 5°", "relative_energy_kj_per_mol": 8.1}

**CS(=O)(=O)[C@H]1C=C1CC(=O)O**

{"conformer": "1", "shape": "C1-S2-C5-C6 70°; C6-C7-C8-C9 -6°; C7-C8-C9-O10 -2°; C8-C9-O11-H19 -180°", "relative_energy_kj_per_mol": 0.0}
{"conformer": "2", "shape": "C1-S2-C5-C6 -159°; C6-C7-C8-C9 -156°; C7-C8-C9-O10 -22°; C8-C9-O11-H19 177°", "relative_energy_kj_per_mol": 0.5}
{"conformer": "3", "shape": "C1-S2-C5-C6 77°; C6-C7-C8-C9 -124°; C7-C8-C9-O10 8°; C8-C9-O11-H19 -180°", "relative_energy_kj_per_mol": 1.4}
{"conformer": "4", "shape": "C1-S2-C5-C6 -154°; C6-C7-C8-C9 -136°; C7-C8-C9-O10 126°; C8-C9-O11-H19 -179°", "relative_energy_kj_per_mol": 5.0}
{"conformer": "5", "shape": "C1-S2-C5-C6 -154°; C6-C7-C8-C9 -9°; C7-C8-C9-O10 -2°; C8-C9-O11-H19 -180°", "relative_energy_kj_per_mol": 5.3}